# Heats of reaction (calculated, isolated molecules, 298.15 K, ±0.6 kcal/mol)

reaction: type; reaction enthalpy (kcal/mol); Gibbs energy of reaction (kcal/mol)
CN(C)C(C)(C)CCN + chlorine (ClCl) -> CN(C)C(C)(CCl)CCN + hydrogen chloride (Cl): chlorination of a saturated carbon; -26.8; -27.0
CN(C)C(C)(C)CCN + chlorine (ClCl) -> CN(C)C(C)(C)CC(N)Cl + hydrogen chloride (Cl): chlorination of a saturated carbon; -34.9; -33.8